# Bond lengths and angles (computed, gas phase, atoms numbered as in the SMILES, hydrogens last)

## COC[C@@H]1C(=O)N[C@@H]1[N+](=O)[O-]

bond: length (Å)
- C1-O2: 1.412
- O2-C3: 1.405
- C3-C4: 1.506
- C4-C5: 1.546
- C5=O6: 1.194
- C5-N7: 1.380
- N7-C8: 1.426
- C8-N9: 1.508
- N9=O10: 1.214
- N9-O11: 1.221
- C8-C4: 1.552
- C1-H12: 1.093
- C1-H13: 1.085
- C1-H14: 1.093
- C3-H15: 1.095
- C3-H16: 1.096
- C4-H17: 1.088
- N7-H18: 1.006
- C8-H19: 1.087

angle: value (degrees)
- C1-O2-C3: 112.2
- O2-C3-C4: 107.3
- C3-C4-C5: 115.2
- C3-C4-C8: 118.3
- C5-C4-C8: 84.3
- C4-C5-O6: 135.9
- C4-C5-N7: 91.0
- O6-C5-N7: 133.1
- C5-N7-C8: 95.7
- N7-C8-N9: 114.5
- N7-C8-C4: 89.0
- N9-C8-C4: 115.5
- C8-N9-O10: 118.4
- C8-N9-O11: 115.1

## COC[C@@H]1C(=O)N[C@H]1[N+](=O)[O-]

bond: length (Å)
- C1-O2: 1.412
- O2-C3: 1.407
- C3-C4: 1.505
- C4-C5: 1.543
- C5=O6: 1.195
- C5-N7: 1.378
- N7-C8: 1.426
- C8-N9: 1.507
- N9=O10: 1.216
- N9-O11: 1.222
- C8-C4: 1.546
- C1-H12: 1.093
- C1-H13: 1.094
- C1-H14: 1.085
- C3-H15: 1.096
- C3-H16: 1.096
- C4-H17: 1.089
- N7-H18: 1.006
- C8-H19: 1.086

angle: value (degrees)
- C1-O2-C3: 111.8
- O2-C3-C4: 107.8
- C3-C4-C5: 115.7
- C3-C4-C8: 116.9
- C5-C4-C8: 84.4
- C4-C5-O6: 135.8
- C4-C5-N7: 90.9
- O6-C5-N7: 133.3
- C5-N7-C8: 95.5
- N7-C8-N9: 114.7
- N7-C8-C4: 89.0
- N9-C8-C4: 112.8
- C8-N9-O10: 119.0
- C8-N9-O11: 114.7

## O=C(O)C[C@@H](O)c1ccco1

bond: length (Å)
- O1=C2: 1.208
- C2-O3: 1.342
- C2-C4: 1.501
- C4-C5: 1.526
- C5-O6: 1.410
- C5-C7: 1.488
- C7:C8: 1.353
- C8:C9: 1.435
- C9:C10: 1.353
- C10:O11: 1.364
- O11:C7: 1.362
- O3-H12: 0.966
- C4-H13: 1.090
- C4-H14: 1.092
- C5-H15: 1.096
- O6-H16: 0.963
- C8-H17: 1.074
- C9-H18: 1.075
- C10-H19: 1.074

angle: value (degrees)
- O1-C2-O3: 122.4
- O1-C2-C4: 125.2
- O3-C2-C4: 112.4
- C2-C4-C5: 111.4
- C4-C5-O6: 111.5
- C4-C5-C7: 110.7
- O6-C5-C7: 106.9
- C5-C7-C8: 133.1
- C5-C7-O11: 116.2
- C8-C7-O11: 110.8
- C7-C8-C9: 105.9
- C8-C9-C10: 106.3
- C9-C10-O11: 110.5
- C10-O11-C7: 106.5